## Proton affinities of COC(C)(CC(=O)O)OC (computed, isolated molecules, 298.15 K, ±2 kJ/mol)

ion formed	atom	proton affinity (kJ/mol)
COC(C)(CC(=O)O)[OH+]C	O	879.4
COC(C)(CC(O)=[OH+])OC	O	875.8